Distorted molecules: calculated positions (Å) and forces (kcal/mol/Å, ±0.2); atoms in the order of the SMILES, hydrogens last

COC[C@@H]1C(=O)OC[C@H]1c1ccco1

Energy above the relaxed shape: 206.3 kcal/mol

26
positions, forces
C 3.266 1.565 0.288 -125.2 9.2 121.3
O 2.092 0.454 0.070 172.6 74.1 -35.1
C 1.325 0.713 1.083 -216.5 -53.8 -117.6
C 0.328 -0.553 0.880 0.6 89.8 173.7
C 1.060 -1.814 1.389 -110.5 146.6 -72.4
O 1.749 -1.771 2.281 123.7 -29.8 131.9
O 0.573 -2.745 0.724 -60.5 -152.6 -62.1
C -0.514 -2.348 -0.138 61.6 61.4 -41.1
C -0.092 -0.829 -0.454 -152.2 -17.0 51.1
C -1.430 -0.118 -0.859 228.3 73.1 -232.0
C -1.570 0.726 -2.016 -159.6 -27.9 108.2
C -3.046 1.279 -1.852 174.7 -194.2 139.3
C -3.481 0.825 -0.581 62.0 -21.3 -92.4
O -2.437 -0.044 -0.288 -243.6 -58.6 262.2
H 3.896 1.297 -0.387 93.3 -22.1 -99.6
H 3.731 1.458 1.379 -28.0 -1.1 -53.9
H 2.737 2.586 0.220 23.7 -38.2 -5.3
H 0.601 1.524 0.845 11.4 10.7 4.9
H 1.629 0.853 1.976 65.2 6.7 142.7
H -0.557 -0.310 1.810 44.5 -25.5 -67.6
H -0.411 -2.665 -1.117 16.3 -53.1 -36.6
H -1.555 -2.489 0.071 -4.0 -0.1 36.6
H 0.748 -0.591 -0.998 27.7 -6.2 -56.5
H -0.900 1.095 -2.601 90.1 42.3 -87.5
H -3.541 1.987 -2.118 -118.0 190.3 -112.0
H -4.457 0.736 -0.088 22.6 -2.8 -0.3

Bond to hydrogen, length, relaxed length, force on H away from its neighbour:
C1–H15 0.961 1.086 137.2
C1–H16 1.191 1.093 -60.2
C1–H17 1.152 1.094 -44.4
C3–H18 1.113 1.096 -0.7
C3–H19 0.954 1.095 155.4
C4–H20 1.307 1.093 -83.0
C8–H21 1.034 1.085 52.5
C8–H22 1.071 1.090 11.0
C9–H23 1.029 1.089 51.1
C11–H24 0.963 1.076 132.1
C12–H25 0.904 1.075 246.6
C13–H26 1.097 1.074 -20.0

CC/C=C/C=C\C=C\P(C)C

Energy above the relaxed shape: 33.8 kcal/mol

28
positions, forces
C 4.507 0.747 -2.745 21.7 1.4 79.1
C 3.225 1.533 -2.562 -14.1 13.7 19.6
C 2.013 0.664 -2.664 -20.3 -14.6 -18.2
C 1.074 0.375 -1.723 105.8 87.0 28.4
C -0.018 -0.404 -1.868 -16.5 -71.0 -150.6
C -0.941 -0.734 -1.036 -57.1 -13.4 79.2
C -0.939 -0.284 0.359 -24.5 -5.7 -2.7
C -1.922 -0.618 1.221 10.0 21.7 20.3
P -1.962 0.024 2.968 36.5 -60.5 -3.2
C -3.615 0.584 3.085 -79.3 -34.3 1.3
C -2.227 -1.731 3.867 65.8 61.0 -38.8
H 5.342 1.459 -2.596 -4.3 -12.5 -15.7
H 4.519 0.212 -3.637 7.7 -14.2 -39.2
H 4.678 -0.029 -1.903 -13.8 26.2 -28.0
H 3.223 1.985 -1.537 1.6 -0.8 -21.0
H 3.199 2.352 -3.338 -3.1 -17.0 19.1
H 1.867 0.196 -3.646 1.2 1.1 4.3
H 1.272 0.915 -0.764 -9.8 -14.4 -13.3
H -0.139 -0.914 -2.974 9.1 32.1 59.9
H -1.766 -1.373 -1.330 2.7 0.5 0.2
H -0.182 0.407 0.688 6.6 -1.0 1.9
H -2.756 -1.209 0.891 -6.6 -9.6 -4.0
H -4.428 -0.193 2.733 36.0 31.7 6.0
H -3.903 0.728 4.134 7.1 7.4 -3.4
H -3.736 1.495 2.534 -6.2 12.8 -4.9
H -3.019 -2.204 3.405 -37.9 -26.0 -20.2
H -2.410 -1.474 4.865 -3.9 -0.7 34.6
H -1.261 -2.236 3.696 -14.4 -0.8 9.3

Bond to hydrogen, length, relaxed length, force on H away from its neighbour:
C1–H12 1.107 1.088 -13.4
C1–H13 1.040 1.091 41.0
C1–H14 1.158 1.089 -40.0
C2–H15 1.120 1.091 -19.5
C2–H16 1.129 1.093 -25.4
C3–H17 1.098 1.087 -4.5
C4–H18 1.118 1.084 -20.1
C5–H19 1.224 1.084 -68.4
C6–H20 1.084 1.084 -2.4
C7–H21 1.076 1.083 4.6
C8–H22 1.074 1.090 11.6
C10–H23 1.178 1.091 -47.5
C10–H24 1.097 1.091 -4.1
C10–H25 1.072 1.088 14.1
C11–H26 1.032 1.091 50.1
C11–H27 1.047 1.090 33.5
C11–H28 1.103 1.088 -13.7

CO[C@@H]1N[C@@H]1F

Energy above the relaxed shape: 20.9 kcal/mol

12
positions, forces
C 1.375 1.252 -0.117 -72.7 93.0 98.3
O -0.100 1.104 -0.220 48.0 11.8 -12.3
C -0.480 -0.050 0.339 34.3 6.4 66.0
N 0.002 -1.284 -0.373 -9.5 -57.1 71.3
C -1.400 -0.869 -0.307 -42.0 -50.0 -61.5
F -1.915 -0.568 -1.544 4.6 8.2 13.1
H 1.595 1.368 1.024 -4.6 -13.3 -40.2
H 1.541 2.272 -0.465 6.3 -11.3 -13.2
H 1.937 0.509 -0.501 32.0 -56.0 -38.9
H -0.475 -0.121 1.479 3.7 9.0 -33.1
H 0.086 -2.116 0.400 0.6 58.6 -57.0
H -2.114 -1.495 0.198 -0.7 0.7 7.5

Bond to hydrogen, length, relaxed length, force on H away from its neighbour:
C1–H7 1.168 1.093 -41.5
C1–H8 1.090 1.084 -5.4
C1–H9 1.008 1.090 74.0
C3–H10 1.142 1.087 -33.6
N4–H11 1.139 1.011 -81.5
C5–H12 1.075 1.081 3.6